Computed reaction energies (isolated molecules, 298.15 K, ±0.6 kcal/mol)

| reaction | heat of reaction (kcal/mol) | ΔG (kcal/mol) |
| --- | --- | --- |
| NCN=CCCO + chlorine, ClCl -> NC(Cl)N=CCCO + hydrogen chloride, Cl | -33.6 | -33.0 |
| ethane, CC + chlorine, ClCl -> chloroethane, CCCl + hydrogen chloride, Cl | -28.8 | -29.6 |
| O=C(O)C1CCN=N1 + chlorine, ClCl -> O=C(O)C1N=NCC1Cl + hydrogen chloride, Cl | -28.0 | -27.3 |